## Conformers, computed (isolated molecules, atoms numbered as in the SMILES, hydrogens last, ±0.1 kcal/mol)

### c1ccc(Cc2cc(-c3ccccc3)no2)cc1

conformer,shape,relative energy (kcal/mol)
1,C3-C4-C5-C6 90°; C4-C5-C6-C7 -1°; C7-C8-C9-C10 1°,0.00
2,C3-C4-C5-C6 83°; C4-C5-C6-C7 6°; C7-C8-C9-C10 -161°,0.09
3,C3-C4-C5-C6 91°; C4-C5-C6-C7 -102°; C7-C8-C9-C10 167°,0.99
4,C3-C4-C5-C6 77°; C4-C5-C6-C7 -108°; C7-C8-C9-C10 163°,1.06
5,C3-C4-C5-C6 133°; C4-C5-C6-C7 107°; C7-C8-C9-C10 -178°,1.10

### O=C[C@@H](N[C@@H]1CCSC1)c1ccccc1

conformer,shape,relative energy (kcal/mol)
1,O1-C2-C3-N4 13°; C2-C3-N4-C5 -160°; C3-N4-C5-C6 -178°; C2-C3-C10-C11 94°,0.00
2,O1-C2-C3-N4 132°; C2-C3-N4-C5 -70°; C3-N4-C5-C6 -61°; C2-C3-C10-C11 -87°,0.55
3,O1-C2-C3-N4 131°; C2-C3-N4-C5 -176°; C3-N4-C5-C6 -169°; C2-C3-C10-C11 99°,0.96
4,O1-C2-C3-N4 135°; C2-C3-N4-C5 -84°; C3-N4-C5-C6 -171°; C2-C3-C10-C11 97°,1.60
5,O1-C2-C3-N4 -11°; C2-C3-N4-C5 -73°; C3-N4-C5-C6 -84°; C2-C3-C10-C11 -58°,2.01

### O=C[C@@H](N[C@H]1CCSC1)c1ccccc1

conformer,shape,relative energy (kcal/mol)
1,O1-C2-C3-N4 10°; C2-C3-N4-C5 -143°; C3-N4-C5-C6 174°; C2-C3-C10-C11 82°; hydrogen bond N4-H···O1 2.15 Å,0.00
2,O1-C2-C3-N4 10°; C2-C3-N4-C5 -148°; C3-N4-C5-C6 170°; C2-C3-C10-C11 -84°,0.57
3,O1-C2-C3-N4 12°; C2-C3-N4-C5 -159°; C3-N4-C5-C6 69°; C2-C3-C10-C11 -86°,1.27
4,O1-C2-C3-N4 130°; C2-C3-N4-C5 -75°; C3-N4-C5-C6 168°; C2-C3-C10-C11 98°,1.33
5,O1-C2-C3-N4 -18°; C2-C3-N4-C5 163°; C3-N4-C5-C6 67°; C2-C3-C10-C11 -65°,1.70

### C[P@@](CCO)[C@@H]1CC[C@H](F)[C@H](C(F)F)[C@@H]1S

conformer,shape,relative energy (kcal/mol)
1,C1-P2-C3-C4 -82°; P2-C3-C4-O5 -176°; C3-C4-O5-H24 -63°; C1-P2-C6-C7 176°; C9-C11-C12-F13 175°; P2 on C6 equatorial; F10 on C9 axial; C12 on C11 equatorial; S16 on C15 axial,0.00
2,C1-P2-C3-C4 -100°; P2-C3-C4-O5 54°; C3-C4-O5-H24 -78°; C1-P2-C6-C7 -75°; C9-C11-C12-F13 176°; P2 on C6 equatorial; F10 on C9 axial; C12 on C11 equatorial; S16 on C15 axial,0.04
3,C1-P2-C3-C4 56°; P2-C3-C4-O5 80°; C3-C4-O5-H24 173°; C1-P2-C6-C7 -179°; C9-C11-C12-F13 175°; P2 on C6 equatorial; F10 on C9 axial; C12 on C11 equatorial; S16 on C15 axial,0.17
4,C1-P2-C3-C4 -79°; P2-C3-C4-O5 -67°; C3-C4-O5-H24 178°; C1-P2-C6-C7 -177°; C9-C11-C12-F13 176°; P2 on C6 equatorial; F10 on C9 axial; C12 on C11 equatorial; S16 on C15 axial,2.01
5,C1-P2-C3-C4 -84°; P2-C3-C4-O5 -66°; C3-C4-O5-H24 50°; C1-P2-C6-C7 -76°; C9-C11-C12-F13 72°; P2 on C6 equatorial; F10 on C9 axial; C12 on C11 equatorial; S16 on C15 axial,3.45

### C[P@@](CCO)[C@H]1CC[C@@H](F)[C@@H](C(F)F)[C@@H]1S

conformer,shape,relative energy (kcal/mol)
1,C1-P2-C3-C4 -71°; P2-C3-C4-O5 -180°; C3-C4-O5-H24 61°; C1-P2-C6-C7 88°; C9-C11-C12-F13 66°; P2 on C6 axial; F10 on C9 equatorial; C12 on C11 axial; S16 on C15 axial,0.00
2,C1-P2-C3-C4 173°; P2-C3-C4-O5 -76°; C3-C4-O5-H24 -75°; C1-P2-C6-C7 -44°; C9-C11-C12-F13 71°,0.21
3,C1-P2-C3-C4 29°; P2-C3-C4-O5 58°; C3-C4-O5-H24 54°; C1-P2-C6-C7 72°; C9-C11-C12-F13 73°,0.32
4,C1-P2-C3-C4 60°; P2-C3-C4-O5 -66°; C3-C4-O5-H24 -175°; C1-P2-C6-C7 75°; C9-C11-C12-F13 65°; P2 on C6 axial; F10 on C9 equatorial; C12 on C11 axial; S16 on C15 axial,1.22
5,C1-P2-C3-C4 -169°; P2-C3-C4-O5 -177°; C3-C4-O5-H24 -176°; C1-P2-C6-C7 -16°; C9-C11-C12-F13 -173°; P2 on C6 axial; F10 on C9 equatorial; C12 on C11 axial; S16 on C15 axial,1.35

### CNc1nc(C(Cl)Cl)no1

conformer,shape,relative energy (kcal/mol)
1,C1-N2-C3-N4 -11°; N4-C5-C6-Cl7 60°,0.00
2,C1-N2-C3-N4 168°; N4-C5-C6-Cl7 60°,0.68
3,C1-N2-C3-N4 -12°; N4-C5-C6-Cl7 -164°,1.67
4,C1-N2-C3-N4 167°; N4-C5-C6-Cl7 -74°,2.24